**Conformers, calculated (gas phase, atoms numbered as in the SMILES, hydrogens last, from a machine-learned potential, ±0.004 eV)**

NCOC(=O)c1nnc(CS[C@H]2CN[C@@H]3CCCCN[C@@H]3C2)[nH]1:

| conformer | shape | ΔE (eV) |
| --- | --- | --- |
| 1 | H24-N1-C2-O3 -61°; N1-C2-O3-C4 -178°; C2-O3-C4-O5 0°; O3-C4-C6-N7 1°; N8-C9-C10-S11 -138°; S11 on C12 equatorial; C16 on C15 equatorial; N20 on C21 axial | 0.000 |
| 2 | H24-N1-C2-O3 -59°; N1-C2-O3-C4 -73°; C2-O3-C4-O5 0°; O3-C4-C6-N7 -2°; N8-C9-C10-S11 -66°; S11 on C12 equatorial; C16 on C15 equatorial; N20 on C21 axial | 0.026 |
| 3 | H24-N1-C2-O3 -59°; N1-C2-O3-C4 -72°; C2-O3-C4-O5 1°; O3-C4-C6-N7 -175°; N8-C9-C10-S11 -82°; S11 on C12 equatorial; C16 on C15 equatorial; N20 on C21 axial | 0.033 |
| 4 | H24-N1-C2-O3 -74°; N1-C2-O3-C4 82°; C2-O3-C4-O5 174°; O3-C4-C6-N7 -9°; N8-C9-C10-S11 143°; S11 on C12 equatorial; C16 on C15 equatorial; N20 on C21 axial; hydrogen bond N1-H···N7 2.24 Å | 0.068 |
| 5 | H24-N1-C2-O3 -61°; N1-C2-O3-C4 179°; C2-O3-C4-O5 1°; O3-C4-C6-N7 0°; N8-C9-C10-S11 67°; S11 on C12 equatorial; C16 on C15 equatorial; N20 on C21 axial | 0.088 |

NCOC(=O)n1ccc(OC(=O)c2ncsn2)c1:

| conformer | shape | ΔE (eV) |
| --- | --- | --- |
| 1 | H19-N1-C2-O3 -60°; N1-C2-O3-C4 -72°; C2-O3-C4-O5 -1°; O3-C4-N6-C7 -180°; C8-C9-O10-C11 178° | 0.000 |
| 2 | H19-N1-C2-O3 62°; N1-C2-O3-C4 -179°; C2-O3-C4-O5 0°; O3-C4-N6-C7 180°; C8-C9-O10-C11 -179° | 0.059 |
| 3 | H19-N1-C2-O3 66°; N1-C2-O3-C4 -72°; C2-O3-C4-O5 0°; O3-C4-N6-C7 0°; C8-C9-O10-C11 29° | 0.064 |
| 4 | H19-N1-C2-O3 61°; N1-C2-O3-C4 179°; C2-O3-C4-O5 0°; O3-C4-N6-C7 -180°; C8-C9-O10-C11 179° | 0.068 |
| 5 | H19-N1-C2-O3 61°; N1-C2-O3-C4 179°; C2-O3-C4-O5 0°; O3-C4-N6-C7 -1°; C8-C9-O10-C11 179° | 0.101 |

NCOC(=O)n1nnnc1[C@](S)(/C=N/O)C/C(=N/O)NOC(N)=O:

| conformer | shape | ΔE (eV) |
| --- | --- | --- |
| 1 | H25-N1-C2-O3 -62°; N1-C2-O3-C4 176°; C2-O3-C4-O5 2°; O3-C4-N6-N7 27°; N9-C10-C11-S12 -11°; hydrogen bond N23-H···O5 2.13 Å | 0.000 |
| 2 | H25-N1-C2-O3 -61°; N1-C2-O3-C4 -72°; C2-O3-C4-O5 -2°; O3-C4-N6-N7 26°; N9-C10-C11-S12 -9° | 0.098 |
| 3 | H25-N1-C2-O3 -112°; N1-C2-O3-C4 169°; C2-O3-C4-O5 13°; O3-C4-N6-N7 -156°; N9-C10-C11-S12 107° | 0.136 |
| 4 | H25-N1-C2-O3 62°; N1-C2-O3-C4 -169°; C2-O3-C4-O5 -6°; O3-C4-N6-N7 162°; N9-C10-C11-S12 -92°; hydrogen bond N1-H···O15 2.29 Å | 0.136 |
| 5 | H25-N1-C2-O3 60°; N1-C2-O3-C4 72°; C2-O3-C4-O5 0°; O3-C4-N6-N7 -26°; N9-C10-C11-S12 127° | 0.165 |

NCOC(=O)n1nnnc1[C@](S)(/C=N\O)C/C(=N/O)NOC(N)=O:

| conformer | shape | ΔE (eV) |
| --- | --- | --- |
| 1 | H25-N1-C2-O3 108°; N1-C2-O3-C4 -69°; C2-O3-C4-O5 -6°; O3-C4-N6-N7 -11°; N9-C10-C11-S12 -104° | 0.000 |
| 2 | H25-N1-C2-O3 106°; N1-C2-O3-C4 -69°; C2-O3-C4-O5 -4°; O3-C4-N6-N7 -6°; N9-C10-C11-S12 -11° | 0.012 |
| 3 | H25-N1-C2-O3 -65°; N1-C2-O3-C4 73°; C2-O3-C4-O5 5°; O3-C4-N6-N7 -2°; N9-C10-C11-S12 -6°; hydrogen bond N20-H···O24 2.01 Å | 0.051 |
| 4 | H25-N1-C2-O3 120°; N1-C2-O3-C4 72°; C2-O3-C4-O5 3°; O3-C4-N6-N7 -14°; N9-C10-C11-S12 -104° | 0.060 |
| 5 | H25-N1-C2-O3 103°; N1-C2-O3-C4 -71°; C2-O3-C4-O5 -3°; O3-C4-N6-N7 7°; N9-C10-C11-S12 -118° | 0.106 |